# Bonds broken and formed (calculated, isolated molecules, 298.15 K, bond dissociation enthalpies in kcal/mol, machine-learned potential, ±0.5 kcal/mol)

C#CCC1COC1=O + ammonia (N) → aminomethylacetylene (C#CCN) + O=C1CCO1; broken C-C in C#CCC1COC1=O 78.3, N-H in ammonia (N) 107.2; formed C-N in aminomethylacetylene (C#CCN) 73.8, C-H in O=C1CCO1 100.4; ΔH 185.5 - 174.2 = 11.3 kcal/mol

CC1COC1=O + hydrogen peroxide (OO) → methanol (CO) + O=C1OCC1O; broken C-C in CC1COC1=O 90.3, O-O in hydrogen peroxide (OO) 50.1; formed C-O in methanol (CO) 91.8, C-O in O=C1OCC1O 92.2; ΔH 140.4 - 184.0 = -43.6 kcal/mol